Reaction enthalpies from bond strengths (computed, isolated molecules, 298.15 K, bond dissociation enthalpies in kcal/mol, machine-learned potential, ±0.5 kcal/mol):

COC(=O)CC=CCOS(C)(=O)=O + CCl → C + COC(=O)C(Cl)C=CCOS(C)(=O)=O
Broken: H-C in COC(=O)CC=CCOS(C)(=O)=O 84.3, C-Cl in CCl 83.6
Formed: H-C in C 104.7, C-Cl in COC(=O)C(Cl)C=CCOS(C)(=O)=O 61.9
ΔH = 167.9 - 166.6 = 1.3 kcal/mol

COC(=O)CC=CCS + Cl → O=C(CC=CCS)OCCl + [H][H]
Broken: C-H in COC(=O)CC=CCS 99.7, Cl-H in Cl 103.0
Formed: C-Cl in O=C(CC=CCS)OCCl 81.0, H-H in [H][H] 104.1
ΔH = 202.7 - 185.1 = 17.6 kcal/mol

COC(=O)CC=CC[N+](=O)[O-] + N → CON + O=CCC=CC[N+](=O)[O-]
Broken: O-C in COC(=O)CC=CC[N+](=O)[O-] 100.7, N-H in N 107.2
Formed: O-N in CON 55.3, C-H in O=CCC=CC[N+](=O)[O-] 89.6
ΔH = 207.9 - 144.9 = 63.0 kcal/mol